**Geometry and vibrations of C1C[C@@H]2CC[C@@H]2[C@H](C[C@@H]2CCNC[C@@H]3CCCN[C@@H]3C2)C1, C19H34N2 (computed, gas phase, Å, at the energy minimum)**

Harmonic vibrations (cm^-1): 23, 36, 41, 73, 104, 124, 146, 172, 186, 209, 218, 249, 266, 278, 281, 312, 330, 344, 354, 366, 403, 407, 437, 452, 465, 478, 508, 524, 554, 596, 620, 640, 642, 724, 752, 762, 799, 802, 838, 840, 860, 865, 889, 890, 902, 909, 916, 925, 937, 942, 960, 963, 974, 984, 1000, 1006, 1016, 1036, 1053, 1063, 1074, 1076, 1081, 1100, 1114, 1118, 1131, 1138, 1154, 1159, 1163, 1174, 1190, 1194, 1198, 1202, 1218, 1221, 1239, 1243, 1252, 1261, 1262, 1273, 1278, 1287, 1293, 1301, 1307, 1313, 1318, 1329, 1343, 1346, 1348, 1363, 1373, 1376, 1378, 1381, 1384, 1388, 1391, 1396, 1398, 1401, 1408, 1411, 1420, 1425, 1477, 1478, 1483, 1485, 1486, 1489, 1492, 1494, 1495, 1496, 1502, 1504, 1506, 1511, 1517, 2946, 2950, 2986, 2990, 2995, 3001, 3007, 3009, 3014, 3014, 3019, 3020, 3024, 3025, 3035, 3042, 3043, 3044, 3052, 3056, 3060, 3062, 3063, 3068, 3070, 3074, 3077, 3077, 3087, 3094, 3105, 3120, 3512, 3589
Zero-point energy: 1350 kJ/mol
Entropy at 298.15 K (vibrations below 60 cm^-1 counted as 60): 582.4 J/(mol K)
Rotational constants (GHz): 0.490, 0.182, 0.160

55
C19H34N2
C -0.734 -3.490 -3.098
H 0.055 2.623 -2.640
H -1.646 -1.584 -3.528
H -0.874 1.741 3.644
H 1.578 0.237 1.030
H -0.452 -0.646 1.822
H -0.435 0.090 5.477
H -2.198 1.024 1.154
C 1.415 0.565 4.471
N 0.113 -2.729 -0.959
C -0.790 0.955 -0.469
C 1.168 0.717 1.922
H 0.023 -2.795 0.047
H -1.484 -1.028 0.033
H 0.209 -4.003 -3.302
C 0.366 -1.238 -2.852
H 1.164 0.765 -2.796
H 2.036 0.130 5.256
H -0.414 -2.052 -4.683
H -1.885 0.316 3.492
H -1.884 -0.537 -1.596
H 1.129 2.800 2.629
H 0.053 -1.098 4.278
H -0.999 1.096 -4.483
N -0.811 0.899 -3.515
H 0.914 0.107 -4.400
H 1.880 2.678 1.029
C -1.130 1.223 1.001
H 2.573 -0.607 3.074
C -0.667 -2.060 -3.619
C 0.464 0.184 -3.406
H 1.016 -0.888 -0.851
H -1.559 2.822 -3.310
H -1.535 2.933 -0.879
C 0.132 -1.312 -1.338
H -0.981 2.287 1.211
C -1.092 -0.513 -0.848
C -1.531 1.952 -1.362
C -0.925 2.135 -2.747
H 0.283 1.139 -0.594
C -0.323 0.425 2.023
H 1.344 -1.702 -3.016
H -0.943 -4.499 -1.201
H 3.738 1.311 2.002
C 0.010 -0.024 4.487
H 3.396 2.182 3.512
C -0.962 -3.483 -1.597
C 2.958 1.590 2.709
H -1.958 -3.066 -1.385
H -1.532 -4.044 -3.595
C -0.852 0.665 3.436
H -2.574 1.639 -1.459
C 2.096 0.373 3.118
H 1.336 1.634 4.695
C 1.722 2.161 1.974